Conformers of CC[C@H]1C=CCC[C@@H]1CCO (calculated, gas phase, atoms numbered as in the SMILES, hydrogens last, ±0.4 kJ/mol):

conformer	shape	ΔE (kJ/mol)
1	C1-C2-C3-C4 -70°; C7-C8-C9-C10 66°; C8-C9-C10-O11 60°; C9-C10-O11-H29 178°	0.00
2	C1-C2-C3-C4 60°; C7-C8-C9-C10 57°; C8-C9-C10-O11 57°; C9-C10-O11-H29 60°	1.23
3	C1-C2-C3-C4 73°; C7-C8-C9-C10 75°; C8-C9-C10-O11 63°; C9-C10-O11-H29 61°	1.70
4	C1-C2-C3-C4 -67°; C7-C8-C9-C10 63°; C8-C9-C10-O11 172°; C9-C10-O11-H29 176°	2.71
5	C1-C2-C3-C4 59°; C7-C8-C9-C10 57°; C8-C9-C10-O11 172°; C9-C10-O11-H29 59°	3.16